Isomers of C10H11NO3, calculated (gas phase, 298.15 K, ±1 kJ/mol)

isomer: ΔH relative to the lowest isomer listed (kJ/mol)
O=[N+]([O-])c1cccc(/C=C\CCO)c1: 6.6
O=[N+]([O-])c1cccc(/C=C/CCO)c1: 0.0